# Geometry and vibrations, calculated (isolated molecules, Å, at the energy minimum)

## CC(C)(C)[C@@H](Br)CO, C6H13BrO

Frequencies (harmonic, cm-1): 53, 126, 179, 195, 229, 240, 265, 276, 310, 349, 369, 391, 413, 462, 519, 633, 785, 937, 953, 958, 960, 966, 1030, 1050, 1091, 1115, 1186, 1216, 1250, 1277, 1292, 1330, 1395, 1403, 1407, 1433, 1435, 1487, 1493, 1495, 1505, 1512, 1517, 1528, 3032, 3034, 3036, 3042, 3094, 3105, 3108, 3111, 3114, 3122, 3125, 3131, 3797
Zero-point energy: 115.6 kcal/mol
Entropy at 298.15 K (vibrations below 60 cm^-1 counted as 60): 413.6 J/(mol K)
Rotational constants (GHz): 1.672, 1.098, 0.789

21
C6H13BrO
H 1.096 -0.158 2.284
Br -0.849 -2.291 -0.917
H -1.783 1.357 -0.404
H -0.247 -0.072 -1.791
H 1.711 1.764 0.703
H 0.057 -1.468 1.717
H -0.012 2.076 0.539
O -2.828 0.071 -1.524
C -1.901 0.277 -0.482
H 0.985 1.833 -0.902
H -2.934 -0.879 -1.629
H 2.122 -0.456 -1.269
H 1.794 -1.783 -0.152
C 1.876 -0.701 -0.234
H 2.701 -0.372 0.398
C 0.821 1.509 0.127
H -2.283 -0.099 0.469
C 0.252 -0.399 1.637
C 0.587 -0.006 0.200
H -0.618 0.140 2.011
C -0.546 -0.343 -0.779

## CC(C)(C)[C@@H](O)CC(=O)CCO, C9H18O3

Frequencies (harmonic, cm-1): 35, 41, 54, 85, 137, 162, 200, 221, 240, 256, 262, 286, 295, 323, 354, 373, 380, 436, 447, 465, 534, 555, 576, 639, 766, 814, 862, 911, 943, 953, 955, 960, 970, 1016, 1033, 1049, 1064, 1092, 1104, 1130, 1197, 1228, 1234, 1253, 1262, 1286, 1314, 1324, 1388, 1397, 1399, 1404, 1407, 1421, 1431, 1432, 1447, 1477, 1488, 1495, 1499, 1512, 1513, 1519, 1531, 1755, 3008, 3022, 3025, 3030, 3032, 3035, 3071, 3079, 3098, 3104, 3106, 3107, 3108, 3114, 3120, 3135, 3802, 3854
Zero-point energy: 166.5 kcal/mol
Entropy at 298.15 K (vibrations below 60 cm^-1 counted as 60): 496.0 J/(mol K)
Rotational constants (GHz): 2.172, 0.403, 0.389

30
C9H18O3
H -2.734 1.598 -1.174
H -2.634 -2.078 -1.610
H 1.250 -0.337 -1.246
H 2.313 1.526 3.135
H -0.168 -0.597 -2.882
C 2.914 0.646 2.892
C 2.122 -0.265 1.975
H -0.856 1.030 -2.866
C -1.071 -0.023 -2.676
H 2.701 -1.161 1.731
H -0.929 -2.319 -1.248
C -1.806 -1.724 -0.995
C -0.541 0.342 -0.258
C 0.812 -0.354 -0.250
H 0.694 -1.386 0.078
H -0.371 1.392 -0.525
O -0.992 0.265 1.095
H 3.932 1.552 1.552
H 1.198 -0.605 2.450
H -1.833 -0.344 -3.386
H -3.599 0.211 -1.833
O 4.153 1.025 2.325
C 1.739 0.400 0.680
H -3.337 0.319 -0.101
H 3.143 0.128 3.821
C -2.883 0.521 -1.072
C -1.567 -0.238 -1.248
H -1.727 0.870 1.206
H -2.056 -1.903 0.051
O 2.136 1.509 0.380

## O=C=C(CO)c1ccncc1, C8H7NO2

Frequencies (harmonic, cm-1): 44, 108, 112, 114, 208, 251, 304, 352, 384, 434, 494, 521, 589, 675, 681, 737, 750, 830, 875, 938, 978, 1003, 1008, 1059, 1077, 1099, 1118, 1203, 1248, 1248, 1290, 1351, 1368, 1414, 1424, 1456, 1512, 1536, 1599, 1643, 2171, 3034, 3100, 3166, 3174, 3184, 3214, 3836
Zero-point energy: 85.7 kcal/mol
Entropy at 298.15 K (vibrations below 60 cm^-1 counted as 60): 409.4 J/(mol K)
Rotational constants (GHz): 1.776, 0.831, 0.583

18
C8H7NO2
C 0.095 0.245 0.244
H -0.322 1.051 2.212
C 0.761 2.429 0.990
C 0.707 0.558 -0.970
N 1.359 2.734 -0.167
C -0.537 -1.064 0.445
C 0.128 1.223 1.242
O -1.126 -1.899 -1.775
H -2.040 -1.699 -1.561
H -0.790 -3.112 -0.122
H 1.800 2.049 -2.052
H 0.794 3.191 1.758
H 0.691 -0.136 -1.796
H 0.602 -2.314 -0.851
C -1.208 -1.318 1.558
C -0.440 -2.177 -0.567
O -1.795 -1.558 2.528
C 1.319 1.797 -1.115

## C=C(C[N+](=O)[O-])c1n[nH]cc1N(N)CN(C)C(F)(F)F, C9H13F3N6O2

Frequencies (harmonic, cm-1): 19, 26, 37, 50, 55, 65, 79, 106, 142, 158, 185, 206, 210, 238, 249, 282, 289, 338, 345, 353, 400, 447, 454, 478, 483, 504, 543, 567, 592, 602, 617, 638, 662, 676, 690, 761, 774, 778, 806, 843, 918, 923, 943, 951, 984, 996, 998, 1051, 1076, 1098, 1117, 1129, 1163, 1180, 1200, 1213, 1217, 1253, 1286, 1310, 1316, 1338, 1351, 1362, 1390, 1404, 1409, 1440, 1445, 1469, 1473, 1502, 1506, 1514, 1523, 1537, 1606, 1614, 1684, 1701, 3020, 3022, 3090, 3100, 3131, 3154, 3168, 3173, 3252, 3291, 3375, 3558, 3687
Zero-point energy: 156.3 kcal/mol
Entropy at 298.15 K (vibrations below 60 cm^-1 counted as 60): 601.9 J/(mol K)
Rotational constants (GHz): 0.496, 0.220, 0.184

33
C9H13F3N6O2
H -1.265 2.017 3.243
C 0.619 1.787 1.470
H 0.320 2.803 1.682
C -0.123 -0.231 -1.251
F -0.392 1.093 -4.547
O -2.545 0.260 1.344
C 1.107 -2.572 0.989
N 1.130 -0.672 -0.637
H 1.167 -2.246 -1.880
F -1.991 0.894 -3.127
C 0.368 -0.642 1.789
N -2.409 0.431 2.546
H 0.884 2.413 -3.067
H 1.426 1.874 -1.477
H -0.733 -1.096 -1.531
F -0.947 -0.856 -3.807
C -1.090 0.963 3.044
H -0.677 0.362 -0.520
C -0.769 0.421 -3.460
H 2.195 -1.044 -2.242
H -0.909 0.434 3.975
H -0.231 2.478 -1.680
N 1.834 -1.590 -1.470
N 0.702 -2.675 2.277
H 0.728 -3.487 2.864
H 1.529 -3.398 0.447
O -3.268 0.236 3.388
H 1.441 1.626 0.787
C 0.578 1.915 -2.153
N 0.187 0.537 -2.447
C -0.002 0.753 2.045
N 0.239 -1.529 2.779
C 0.899 -1.259 0.627

## COc1ccc(-c2ccc(C#N)cc2)[nH]1, C12H10N2O

Frequencies (harmonic, cm-1): 41, 54, 74, 92, 148, 161, 203, 239, 260, 275, 330, 397, 407, 435, 468, 520, 550, 557, 578, 643, 655, 675, 677, 734, 752, 785, 830, 845, 854, 939, 970, 986, 1002, 1035, 1059, 1076, 1100, 1133, 1188, 1199, 1217, 1228, 1261, 1284, 1309, 1335, 1337, 1417, 1459, 1472, 1492, 1501, 1518, 1533, 1576, 1602, 1642, 1663, 2276, 3032, 3104, 3170, 3183, 3195, 3208, 3211, 3252, 3275, 3679
Zero-point energy: 122.0 kcal/mol
Entropy at 298.15 K (vibrations below 60 cm^-1 counted as 60): 475.4 J/(mol K)
Rotational constants (GHz): 2.739, 0.234, 0.217

25
C12H10N2O
C -0.571 3.792 0.526
H 2.196 -4.982 -1.658
H -1.863 -1.317 1.196
C -0.988 -1.444 0.583
N 0.854 -1.022 -0.577
H 1.517 3.878 0.041
O 1.627 -3.109 -1.185
H 0.433 -4.767 -1.525
H 1.539 -0.554 -1.142
C 0.787 1.861 0.051
C -1.676 2.958 0.725
C -0.705 5.211 0.668
C 0.662 3.235 0.186
C -0.420 -2.687 0.182
H -2.410 0.955 0.705
C 0.707 -2.372 -0.540
H -0.786 -3.671 0.406
C -0.198 -0.426 0.100
C -1.546 1.590 0.577
N -0.813 6.359 0.784
H 1.759 1.447 -0.177
C 1.401 -4.508 -1.094
H -2.631 3.392 0.982
C -0.312 1.014 0.240
H 1.437 -4.833 -0.054